# Bond dissociation enthalpies, calculated (isolated molecules, 298.15 K, some bonds left out, ±2 kJ/mol)

## C1CSC2CCCSC2C1

bond: radicals formed | bond dissociation enthalpy (kJ/mol)
- C-H: [CH]1CSC2CCCSC2C1 + hydrogen atom, [H] | 411
- C-H: [CH]1CCC2SCCCC2S1 + hydrogen atom, [H] | 391
- C-H: C1CSC2CCCS[C]2C1 + hydrogen atom, [H] | 387
- C-H: [CH]1CCSC2CCCSC12 + hydrogen atom, [H] | 417

## C=CCC(N)CC(N)=O

- C-C: vinyl radical, [CH]=C + [CH2]C(N)CC(N)=O | 427
- C-C: allyl radical, [CH2]C=C + N[CH]CC(N)=O | 290
- C-N: C=CC[CH]CC(N)=O + amino radical, [NH2] | 374
- C-C: C=CC[CH]N + [CH2]C(N)=O | 343
- C-C: [CH2]C(N)CC=C + N[C]=O | 381
- C-N: C=CCC(N)C[C]=O + amino radical, [NH2] | 423
- C-H: [CH]=CCC(N)CC(N)=O + hydrogen atom, [H] | 467
- C-H: C=[C]CC(N)CC(N)=O + hydrogen atom, [H] | 451
- C-H: C=C[CH]C(N)CC(N)=O + hydrogen atom, [H] | 367
- C-H: C=CC[C](N)CC(N)=O + hydrogen atom, [H] | 381
- N-H: C=CCC([NH])CC(N)=O + hydrogen atom, [H] | 424
- C-H: C=CCC(N)[CH]C(N)=O + hydrogen atom, [H] | 409
- N-H: C=CCC(N)CC([NH])=O + hydrogen atom, [H] | 479

## CCCN(C)C(=O)CSC

- C-C: methyl radical, [CH3] + [CH2]CN(C)C(=O)CSC | 377
- C-C: ethyl radical, [CH2]C + [CH2]N(C)C(=O)CSC | 344
- C-N: [CH2]CC + C[N]C(=O)CSC | 375
- C-N: CCC[N]C(=O)CSC + methyl radical, [CH3] | 371
- C-N: CCC[N]C + CSC[C]=O | 381
- C-C: CCCN(C)[C]=O + [CH2]SC | 325
- C-S: [CH2]C(=O)N(C)CCC + C[S] | 294
- C-S: CCCN(C)C(=O)C[S] + methyl radical, [CH3] | 313
- C-H: [CH2]CCN(C)C(=O)CSC + hydrogen atom, [H] | 425
- C-H: C[CH]CN(C)C(=O)CSC + hydrogen atom, [H] | 411
- C-H: CC[CH]N(C)C(=O)CSC + hydrogen atom, [H] | 393
- C-H: [CH2]N(CCC)C(=O)CSC + hydrogen atom, [H] | 386
- C-H: CCCN(C)C(=O)[CH]SC + hydrogen atom, [H] | 369
- C-H: [CH2]SCC(=O)N(C)CCC + hydrogen atom, [H] | 394

## COCc1nc(OC(F)(F)F)n(C)c1C(C)=O

- C-O: methyl radical, [CH3] + CC(=O)c1c(C[O])nc(OC(F)(F)F)n1C | 356
- C-O: methoxy radical, C[O] + [CH2]c1nc(OC(F)(F)F)n(C)c1C(C)=O | 301
- C-C: [CH2]OC + CC(=O)c1[c]nc(OC(F)(F)F)n1C | 438
- C-O: COCc1n[c]n(C)c1C(C)=O + [O]C(F)(F)F | 479
- C-O: COCc1nc([O])n(C)c1C(C)=O + F[C](F)F | 282
- C-F: COCc1nc(O[C](F)F)n(C)c1C(C)=O + fluorine atom, [F] | 531
- C-N: COCC1=C(C(C)=O)[N]C(OC(F)(F)F)=N1 + methyl radical, [CH3] | 318
- C-C: COCc1[c]n(C)c(OC(F)(F)F)n1 + acetyl radical, C[C]=O | 458
- C-C: COCc1nc(OC(F)(F)F)n(C)c1[C]=O + methyl radical, [CH3] | 361
- C-H: [CH2]OCc1nc(OC(F)(F)F)n(C)c1C(C)=O + hydrogen atom, [H] | 405
- C-H: CO[CH]c1nc(OC(F)(F)F)n(C)c1C(C)=O + hydrogen atom, [H] | 355
- C-H: [CH2]n1c(OC(F)(F)F)nc(COC)c1C(C)=O + hydrogen atom, [H] | 401
- C-H: [CH2]C(=O)c1c(COC)nc(OC(F)(F)F)n1C + hydrogen atom, [H] | 403

## CCCOC(=O)CN(C)C

- C-C: methyl radical, [CH3] + [CH2]COC(=O)CN(C)C | 380
- C-C: ethyl radical, [CH2]C + [CH2]OC(=O)CN(C)C | 373
- C-O: CCC[O] + CN(C)C[C]=O | 409
- C-C: CCCO[C]=O + [CH2]N(C)C | 349
- C-N: [CH2]C(=O)OCCC + C[N]C | 311
- C-N: CCCOC(=O)C[N]C + methyl radical, [CH3] | 335
- C-H: [CH2]CCOC(=O)CN(C)C + hydrogen atom, [H] | 427
- C-H: C[CH]COC(=O)CN(C)C + hydrogen atom, [H] | 418
- C-H: CC[CH]OC(=O)CN(C)C + hydrogen atom, [H] | 411
- C-H: CCCOC(=O)[CH]N(C)C + hydrogen atom, [H] | 340
- C-H: [CH2]N(C)CC(=O)OCCC + hydrogen atom, [H] | 388